**Conformers, calculated (gas phase, atoms numbered as in the SMILES, hydrogens last, ±0.004 eV)**

**CN(C)CSCCCl**

| conformer | shape | relative energy (eV) |
| --- | --- | --- |
| 1 | C1-N2-C4-S5 -69°; N2-C4-S5-C6 -69°; C4-S5-C6-C7 84°; S5-C6-C7-Cl8 178° | 0.000 |
| 2 | C1-N2-C4-S5 63°; N2-C4-S5-C6 -99°; C4-S5-C6-C7 -83°; S5-C6-C7-Cl8 179° | 0.007 |
| 3 | C1-N2-C4-S5 -64°; N2-C4-S5-C6 97°; C4-S5-C6-C7 98°; S5-C6-C7-Cl8 -68° | 0.050 |
| 4 | C1-N2-C4-S5 -66°; N2-C4-S5-C6 -63°; C4-S5-C6-C7 83°; S5-C6-C7-Cl8 64° | 0.052 |
| 5 | C1-N2-C4-S5 64°; N2-C4-S5-C6 96°; C4-S5-C6-C7 178°; S5-C6-C7-Cl8 -179° | 0.053 |

**CN(C)CSC[SiH3]**

| conformer | shape | relative energy (eV) |
| --- | --- | --- |
| 1 | C1-N2-C4-S5 66°; N2-C4-S5-C6 94°; C4-S5-C6-Si7 172° | 0.000 |
| 2 | C1-N2-C4-S5 65°; N2-C4-S5-C6 96°; C4-S5-C6-Si7 -180° | 0.001 |
| 3 | C1-N2-C4-S5 -166°; N2-C4-S5-C6 62°; C4-S5-C6-Si7 -165° | 0.006 |
| 4 | C1-N2-C4-S5 -71°; N2-C4-S5-C6 -62°; C4-S5-C6-Si7 -81° | 0.008 |
| 5 | C1-N2-C4-S5 62°; N2-C4-S5-C6 -97°; C4-S5-C6-Si7 -81° | 0.017 |

**CN(C)CSCc1ccncc1**

| conformer | shape | relative energy (eV) |
| --- | --- | --- |
| 1 | C1-N2-C4-S5 167°; N2-C4-S5-C6 -59°; C4-S5-C6-C7 -58°; S5-C6-C7-C8 -72° | 0.000 |
| 2 | C1-N2-C4-S5 -63°; N2-C4-S5-C6 93°; C4-S5-C6-C7 56°; S5-C6-C7-C8 -122° | 0.044 |
| 3 | C1-N2-C4-S5 -65°; N2-C4-S5-C6 122°; C4-S5-C6-C7 -64°; S5-C6-C7-C8 112° | 0.056 |
| 4 | C1-N2-C4-S5 171°; N2-C4-S5-C6 -56°; C4-S5-C6-C7 95°; S5-C6-C7-C8 73° | 0.096 |

**COC(=O)CSCC(N)=O**

| conformer | shape | relative energy (eV) |
| --- | --- | --- |
| 1 | C1-O2-C3-O4 2°; O2-C3-C5-S6 94°; C3-C5-S6-C7 62°; C5-S6-C7-C8 64°; S6-C7-C8-N9 -93°; hydrogen bond N9-H···O4 2.06 Å | 0.000 |
| 2 | C1-O2-C3-O4 -4°; O2-C3-C5-S6 -155°; C3-C5-S6-C7 74°; C5-S6-C7-C8 -62°; S6-C7-C8-N9 -73° | 0.087 |
| 3 | C1-O2-C3-O4 0°; O2-C3-C5-S6 -166°; C3-C5-S6-C7 -71°; C5-S6-C7-C8 130°; S6-C7-C8-N9 -73°; hydrogen bond N9-H···O4 2.02 Å | 0.094 |
| 4 | C1-O2-C3-O4 -1°; O2-C3-C5-S6 180°; C3-C5-S6-C7 64°; C5-S6-C7-C8 60°; S6-C7-C8-N9 89° | 0.103 |

**COC(=O)CSC[C@H]1CO1**

| conformer | shape | relative energy (eV) |
| --- | --- | --- |
| 1 | C1-O2-C3-O4 -1°; O2-C3-C5-S6 -177°; C3-C5-S6-C7 59°; C5-S6-C7-C8 59°; S6-C7-C8-C9 -148° | 0.000 |
| 2 | C1-O2-C3-O4 -1°; O2-C3-C5-S6 176°; C3-C5-S6-C7 -61°; C5-S6-C7-C8 -60°; S6-C7-C8-C9 99° | 0.053 |
| 3 | C1-O2-C3-O4 -2°; O2-C3-C5-S6 -95°; C3-C5-S6-C7 -61°; C5-S6-C7-C8 -56°; S6-C7-C8-C9 -136° | 0.056 |
| 4 | C1-O2-C3-O4 -2°; O2-C3-C5-S6 -91°; C3-C5-S6-C7 -70°; C5-S6-C7-C8 97°; S6-C7-C8-C9 88° | 0.061 |

**COC(=O)CSCCCl**

| conformer | shape | relative energy (eV) |
| --- | --- | --- |
| 1 | C1-O2-C3-O4 -2°; O2-C3-C5-S6 -91°; C3-C5-S6-C7 -58°; C5-S6-C7-C8 -64°; S6-C7-C8-Cl9 -173° | 0.000 |
| 2 | C1-O2-C3-O4 -2°; O2-C3-C5-S6 -99°; C3-C5-S6-C7 54°; C5-S6-C7-C8 66°; S6-C7-C8-Cl9 180° | 0.032 |
| 3 | C1-O2-C3-O4 -2°; O2-C3-C5-S6 -95°; C3-C5-S6-C7 -68°; C5-S6-C7-C8 99°; S6-C7-C8-Cl9 65° | 0.046 |
| 4 | C1-O2-C3-O4 -1°; O2-C3-C5-S6 166°; C3-C5-S6-C7 70°; C5-S6-C7-C8 -108°; S6-C7-C8-Cl9 -178° | 0.049 |
| 5 | C1-O2-C3-O4 -1°; O2-C3-C5-S6 170°; C3-C5-S6-C7 69°; C5-S6-C7-C8 77°; S6-C7-C8-Cl9 -178° | 0.051 |